# Effects of one substituent (calculated, isolated molecules, 298.15 K, ±2 kJ/mol)

## Bond dissociation enthalpy

| substituent | molecule | product | bond dissociation enthalpy (kJ/mol) |
| --- | --- | --- | --- |
| methyl | CCNC(=O)NCOC | C[CH]NC(=O)NCOC + [H] | 392 |
| formyl | COCNC(=O)NCC=O | COCNC(=O)N[CH]C=O + [H] | 329 |
| benzyl | COCNC(=O)NCCc1ccccc1 | COCNC(=O)N[CH]Cc1ccccc1 + [H] | 395 |
| isopropyl | COCNC(=O)NCC(C)C | COCNC(=O)N[CH]C(C)C + [H] | 393 |
| mercapto | COCNC(=O)NCS | COCNC(=O)N[CH]S + [H] | 390 |
| phenyl | COCNC(=O)NCc1ccccc1 | COCNC(=O)N[CH]c1ccccc1 + [H] | 341 |
| chloro | COCNC(=O)NCCl | COCNC(=O)N[CH]Cl + [H] | 398 |
| bromo | COCNC(=O)NCBr | COCNC(=O)N[CH]Br + [H] | 403 |
| methoxy | COCNC(=O)NCOC | CO[CH]NC(=O)NCOC + [H] | 406 |
| vinyl | C=CCNC(=O)NCOC | C=C[CH]NC(=O)NCOC + [H] | 333 |
| carboxy | COCNC(=O)NCC(=O)O | COCNC(=O)N[CH]C(=O)O + [H] | 351 |
| ethyl | CCCNC(=O)NCOC | CC[CH]NC(=O)NCOC + [H] | 393 |

## Deprotonation enthalpy

| substituent | molecule | product | deprotonation enthalpy (kJ/mol) |
| --- | --- | --- | --- |
| methyl | CCNC(=O)C(N)OC | CCNC(=O)[C-](N)OC | 1590 |
| hydroxy | COC(N)C(=O)NCO | CO[C-](N)C(=O)NCO | 1546 |
| cyano | COC(N)C(=O)NCC#N | CO[C-](N)C(=O)NCC#N | 1532 |
| methylsulfonyl | COC(N)C(=O)NCS(C)(=O)=O | CO[C-](N)C(=O)NCS(C)(=O)=O | 1512 |
| phenyl | COC(N)C(=O)NCc1ccccc1 | CO[C-](N)C(=O)NCc1ccccc1 | 1565 |
| dimethylamino | COC(N)C(=O)NCN(C)C | CO[C-](N)C(=O)NCN(C)C | 1578 |
| trifluoromethyl | COC(N)C(=O)NCC(F)(F)F | CO[C-](N)C(=O)NCC(F)(F)F | 1552 |
| fluoro | COC(N)C(=O)NCF | CO[C-](N)C(=O)NCF | 1549 |
| amino | COC(N)C(=O)NCN | CO[C-](N)C(=O)NCN | 1567 |
| benzyl | COC(N)C(=O)NCCc1ccccc1 | CO[C-](N)C(=O)NCCc1ccccc1 | 1564 |
| acetoxy | COC(N)C(=O)NCOC(C)=O | CO[C-](N)C(=O)NCOC(C)=O | 1552 |
| cyclopropyl | COC(N)C(=O)NCC1CC1 | CO[C-](N)C(=O)NCC1CC1 | 1581 |

## Proton affinity

| substituent | molecule | product | proton affinity (kJ/mol) |
| --- | --- | --- | --- |
| formyl | CC(C)CNS(=O)(=O)c1cccc(C=O)c1 | CC(C)CNS(=O)(=[OH+])c1cccc(C=O)c1 | 826 |
| trifluoromethyl | CC(C)CNS(=O)(=O)c1cccc(C(F)(F)F)c1 | CC(C)CNS(=O)(=[OH+])c1cccc(C(F)(F)F)c1 | 818 |
| ethynyl | C#Cc1cccc(S(=O)(=O)NCC(C)C)c1 | C#Cc1cccc(S(=O)(=[OH+])NCC(C)C)c1 | 837 |
| methoxycarbonyl | COC(=O)c1cccc(S(=O)(=O)NCC(C)C)c1 | COC(=O)c1cccc(S(=O)(=[OH+])NCC(C)C)c1 | 835 |
| methyl | Cc1cccc(S(=O)(=O)NCC(C)C)c1 | Cc1cccc(S(=O)(=[OH+])NCC(C)C)c1 | 847 |
| mercapto | CC(C)CNS(=O)(=O)c1cccc(S)c1 | CC(C)CNS(=O)(=[OH+])c1cccc(S)c1 | 835 |
| carboxy | CC(C)CNS(=O)(=O)c1cccc(C(=O)O)c1 | CC(C)CNS(=O)(=[OH+])c1cccc(C(=O)O)c1 | 829 |
| methylsulfonyl | CC(C)CNS(=O)(=O)c1cccc(S(C)(=O)=O)c1 | CC(C)CNS(=O)(=[OH+])c1cccc(S(C)(=O)=O)c1 | 822 |
| acetyl | CC(=O)c1cccc(S(=O)(=O)NCC(C)C)c1 | CC(=O)c1cccc(S(=O)(=[OH+])NCC(C)C)c1 | 833 |
| aminomethyl | CC(C)CNS(=O)(=O)c1cccc(CN)c1 | CC(C)CNS(=O)(=[OH+])c1cccc(CN)c1 | 855 |
| methylthio | CSc1cccc(S(=O)(=O)NCC(C)C)c1 | CSc1cccc(S(=O)(=[OH+])NCC(C)C)c1 | 845 |
| H | CC(C)CNS(=O)(=O)c1ccccc1 | CC(C)CNS(=O)(=[OH+])c1ccccc1 | 840 |